**Electron affinities of radicals, computed (gas phase, 298.15 K, ±0.02 eV)**

| radical | anion | electron affinity (eV) |
| --- | --- | --- |
| CCN1CCN(C([O])=O)CC1 | CCN1CCN(C(=O)[O-])CC1 | 3.368 |